## Calculated tautomers (gas phase, 298.15 K, ±0.019 eV)

| tautomer A | tautomer B | ΔH (A to B) (eV) | ΔG (A to B) (eV) |
| --- | --- | --- | --- |
| N#CC(N)CCC(=O)O | N#CC(N)CC=C(O)O | 0.929 | 0.958 |
| CC(=O)OCC=CCCN | C=C(O)OCC=CCCN | 1.166 | 1.171 |
| C=CC(N)C(=O)OCN | C=CC(N)=C(O)OCN | 0.618 | 0.665 |
| C=CC(N)C(=O)OCN | C=CC(=N)C(O)OCN | 0.718 | 0.740 |
| C#CCN(C)C(=O)CC=O | C#CCN(C)C(=O)C=CO | -0.152 | -0.106 |
| C#CCN(C)C(=O)CC=O | C#CCN(C)C(O)=CC=O | 0.037 | 0.101 |